## Conformers (computed, gas phase, atoms numbered as in the SMILES, hydrogens last, ±0.4 kJ/mol)

### CS(=O)(=O)/C=C\C(=O)OCc1ccco1

| conformer | shape | ΔE (kJ/mol) |
| --- | --- | --- |
| 1 | C1-S2-C5-C6 90°; C5-C6-C7-O8 124°; C6-C7-O9-C10 167°; C7-O9-C10-C11 -158°; O9-C10-C11-C12 95° | 0.00 |
| 2 | C1-S2-C5-C6 90°; C5-C6-C7-O8 125°; C6-C7-O9-C10 168°; C7-O9-C10-C11 -155°; O9-C10-C11-C12 98° | 0.05 |
| 3 | C1-S2-C5-C6 -84°; C5-C6-C7-O8 60°; C6-C7-O9-C10 -179°; C7-O9-C10-C11 82°; O9-C10-C11-C12 -95° | 1.07 |
| 4 | C1-S2-C5-C6 91°; C5-C6-C7-O8 122°; C6-C7-O9-C10 171°; C7-O9-C10-C11 179°; O9-C10-C11-C12 -112° | 1.78 |
| 5 | C1-S2-C5-C6 -81°; C5-C6-C7-O8 43°; C6-C7-O9-C10 176°; C7-O9-C10-C11 -83°; O9-C10-C11-C12 83° | 2.80 |

### CN(c1cccc(Br)c1)c1ncnc2ccc3cncnc3c12

| conformer | shape | ΔE (kJ/mol) |
| --- | --- | --- |
| 1 | C1-N2-C3-C4 60°; C1-N2-C10-N11 8° | 0.00 |
| 2 | C1-N2-C3-C4 116°; C1-N2-C10-N11 -9° | 0.07 |
| 3 | C1-N2-C3-C4 135°; C1-N2-C10-N11 -22° | 4.19 |

### C[Si](C)(C)[C@@H](Cl)CCc1ccc(Cl)cc1

| conformer | shape | ΔE (kJ/mol) |
| --- | --- | --- |
| 1 | C1-Si2-C5-Cl6 -65°; Si2-C5-C7-C8 176°; C5-C7-C8-C9 -59°; C7-C8-C9-C10 101° | 0.00 |
| 2 | C1-Si2-C5-Cl6 179°; Si2-C5-C7-C8 176°; C5-C7-C8-C9 -179°; C7-C8-C9-C10 91° | 4.64 |
| 3 | C1-Si2-C5-Cl6 72°; Si2-C5-C7-C8 -58°; C5-C7-C8-C9 -178°; C7-C8-C9-C10 84° | 8.52 |
| 4 | C1-Si2-C5-Cl6 -62°; Si2-C5-C7-C8 175°; C5-C7-C8-C9 -176°; C7-C8-C9-C10 -6° | 10.52 |